Reaction enthalpies from bond strengths, computed (gas phase, 298.15 K, bond dissociation enthalpies in kJ/mol, machine-learned potential, ±2 kJ/mol)

CCCC(=O)N(C)CCC + hydrogen chloride (Cl) -> CCCCl + CCCN(C)C=O
Broken: C-C in CCCC(=O)N(C)CCC 356.4, Cl-H in hydrogen chloride (Cl) 431.1
Formed: C-Cl in CCCCl 356.2, C-H in CCCN(C)C=O 393.7
ΔH = 787.5 - 749.9 = 37.6 kJ/mol